## Bonds broken and formed (computed, gas phase, 298.15 K, bond dissociation enthalpies in kcal/mol, ±0.5 kcal/mol)

CS(=O)C1=CC1C(F)F + N (ammonia) → NC(F)F + CS(=O)C1=CC1; broken C-C in CS(=O)C1=CC1C(F)F 89.9, N-H in N (ammonia) 107.2; formed C-N in NC(F)F 100.1, C-H in CS(=O)C1=CC1 93.6; ΔH 197.1 - 193.7 = 3.4 kcal/mol